Calculated positions (Å) and forces (eV/Å, ±0.009), distorted molecules. Atoms in the order of the SMILES, hydrogens last

CC=C=CSC

Energy above the relaxed shape: 0.32 eV

atom x y z Fx Fy Fz
C1 -2.26 0.12 -0.02 -0.80 -0.81 0.93
C2 -1.07 -0.56 0.62 -3.80 0.33 3.64
C3 -0.06 -0.98 0.02 3.12 -0.91 -1.65
C4 1.04 -1.34 -0.59 0.92 0.55 -0.39
S5 2.52 -0.35 -0.82 -0.88 -0.82 0.03
C6 1.99 1.11 0.01 0.64 1.29 0.94
H7 -3.19 -0.49 0.12 0.85 0.37 -0.22
H8 -2.47 1.06 0.46 0.01 0.47 0.25
H9 -2.10 0.30 -1.05 0.12 0.05 -0.88
H10 -1.21 -0.85 1.74 0.31 0.68 -1.83
H11 1.13 -2.28 -1.08 -0.06 -0.59 -0.17
H12 1.81 0.95 1.08 -0.07 -0.12 -0.53
H13 2.86 1.79 -0.05 -0.58 -0.22 -0.07
H14 1.11 1.60 -0.44 0.20 -0.28 -0.05

C=CC[C@](O)(OC)C(N)=O

Energy above the relaxed shape: 1.53 eV

atom x y z Fx Fy Fz
C1 0.13 -2.85 -1.34 2.08 2.91 1.97
C2 0.16 -1.49 -1.56 -0.90 -2.64 -2.28
C3 1.00 -0.45 -0.93 -4.85 -5.26 8.00
C4 0.05 0.52 -0.25 1.87 1.89 -0.94
O5 -0.57 1.31 -1.24 -2.23 -0.76 0.95
O6 0.94 1.31 0.58 -1.48 0.94 -0.40
C7 0.27 2.51 1.04 2.60 0.04 2.30
C8 -0.98 -0.04 0.69 -0.48 -0.84 0.21
N9 -0.52 -0.60 1.82 4.71 1.29 -1.33
O10 -2.16 0.01 0.40 -0.60 0.21 -0.20
H11 0.81 -3.13 -0.49 -0.87 -0.40 -0.96
H12 -0.44 -3.57 -1.87 -0.43 -0.20 -0.29
H13 -0.45 -1.13 -2.41 0.23 -0.03 0.58
H14 1.58 -0.89 -0.02 -0.63 0.42 -1.77
H15 1.60 -0.03 -1.51 4.84 3.91 -4.95
H16 -1.58 1.16 -1.09 2.28 0.32 -0.20
H17 0.00 3.16 0.26 -0.54 0.43 -1.23
H18 1.09 3.05 1.62 -1.20 -0.74 -0.59
H19 -0.56 2.32 1.73 0.13 -0.21 -0.32
H20 -1.18 -0.84 2.48 -1.29 -0.68 1.79
H21 0.54 -0.40 2.05 -3.25 -0.60 -0.33